Enthalpies of homolysis (computed, isolated molecules, 298.15 K, ±1.8 kJ/mol):

**C#CCC(C)CN**

bond: radicals formed | enthalpy of homolysis (kJ/mol)
C-H: [C]#CCC(C)CN + hydrogen atom, [H] | 555.5
C-C: [C]#C + [CH2]C(C)CN | 527.2
C-H: C#CCC([CH2])CN + hydrogen atom, [H] | 426.9
N-H: C#CCC(C)C[NH] + hydrogen atom, [H] | 414.7
C-H: C#CC[C](C)CN + hydrogen atom, [H] | 411.1
C-H: C#CCC(C)[CH]N + hydrogen atom, [H] | 387.9
C-C: C#CC[CH]CN + methyl radical, [CH3] | 377.9
C-H: C#C[CH]C(C)CN + hydrogen atom, [H] | 373.8
C-N: C#CCC([CH2])C + amino radical, [NH2] | 360.6
C-C: C#CC[CH]C + [CH2]N | 344.6
C-C: C#C[CH2] + C[CH]CN | 328.5

**C#CCC(F)CN**

C-H: [C]#CCC(F)CN + hydrogen atom, [H] | 557.4
C-C: [C]#C + [CH2]C(F)CN | 526.8
C-F: C#CC[CH]CN + fluorine atom, [F] | 486.3
N-H: C#CCC(F)C[NH] + hydrogen atom, [H] | 422.2
C-H: C#CC[C](F)CN + hydrogen atom, [H] | 419.8
C-H: C#CCC(F)[CH]N + hydrogen atom, [H] | 386.4
C-H: C#C[CH]C(F)CN + hydrogen atom, [H] | 378.4
C-N: C#CCC([CH2])F + amino radical, [NH2] | 366.0
C-C: C#CC[CH]F + [CH2]N | 361.6
C-C: C#C[CH2] + NC[CH]F | 339.2

**C=C(C)C(C)CN**

C-H: [CH]=C(C)C(C)CN + hydrogen atom, [H] | 468.5
C-H: [CH2]C(CN)C(=C)C + hydrogen atom, [H] | 426.9
N-H: C=C(C)C(C)C[NH] + hydrogen atom, [H] | 419.4
C-C: C=[C]C(C)CN + methyl radical, [CH3] | 412.1
C-C: C=[C]C + C[CH]CN | 407.7
C-H: C=C(C)C(C)[CH]N + hydrogen atom, [H] | 381.5
C-H: [CH2]C(=C)C(C)CN + hydrogen atom, [H] | 369.5
C-H: C=C(C)[C](C)CN + hydrogen atom, [H] | 361.9
C-N: [CH2]C(C)C(=C)C + amino radical, [NH2] | 361.5
C-C: C=C(C)[CH]CN + methyl radical, [CH3] | 322.5
C-C: C=C(C)[CH]C + [CH2]N | 286.5

**C=CCC(C)CN**

C-H: [CH]=CCC(C)CN + hydrogen atom, [H] | 464.6
C-H: C=[C]CC(C)CN + hydrogen atom, [H] | 449.2
C-H: [CH2]C(CN)CC=C + hydrogen atom, [H] | 424.7
C-C: vinyl radical, [CH]=C + [CH2]C(C)CN | 420.8
N-H: C=CCC(C)C[NH] + hydrogen atom, [H] | 414.7
C-H: C=CC[C](C)CN + hydrogen atom, [H] | 408.0
C-H: C=CCC(C)[CH]N + hydrogen atom, [H] | 385.8
C-C: C=CC[CH]CN + methyl radical, [CH3] | 372.8
C-H: C=C[CH]C(C)CN + hydrogen atom, [H] | 359.1
C-N: [CH2]C(C)CC=C + amino radical, [NH2] | 358.9
C-C: C=CC[CH]C + [CH2]N | 340.1
C-C: allyl radical, [CH2]C=C + C[CH]CN | 309.8